Calculated positions (Å), molecules relaxed and distorted. Atoms in the order of the SMILES, hydrogens last

C=C[C@H](N/C=C\Cl)c1ccco1:

1.38 eV higher:
C1: at (2.85, 1.29, -0.17)
C2: at (1.96, 0.48, -0.81)
C3: at (0.48, 0.49, -0.68)
N4: at (0.05, 1.38, 0.46)
C5: at (-1.31, 1.68, 0.43)
C6: at (-1.92, 1.97, 1.54)
Cl7: at (-1.29, 1.69, 3.13)
C8: at (-0.09, -0.84, -0.54)
C9: at (-0.80, -1.56, 0.43)
C10: at (-1.05, -2.88, -0.10)
C11: at (-0.43, -2.89, -1.31)
O12: at (0.21, -1.69, -1.53)
H13: at (2.45, 2.05, 0.50)
H14: at (3.87, 1.13, -0.34)
H15: at (2.38, -0.34, -1.51)
H16: at (0.14, 0.89, -1.64)
H17: at (0.48, 1.07, 1.31)
H18: at (-1.67, 1.86, -0.42)
H19: at (-2.98, 2.42, 1.66)
H20: at (-1.20, -1.04, 1.25)
H21: at (-1.55, -3.65, 0.38)
H22: at (-0.19, -3.71, -2.02)

Relaxed:
C1: at (2.81, 1.28, -0.17)
C2: at (1.97, 0.47, -0.81)
C3: at (0.47, 0.51, -0.69)
N4: at (0.05, 1.34, 0.42)
C5: at (-1.26, 1.74, 0.47)
C6: at (-1.97, 1.99, 1.58)
Cl7: at (-1.28, 1.71, 3.15)
C8: at (-0.09, -0.88, -0.57)
C9: at (-0.85, -1.49, 0.37)
C10: at (-1.04, -2.84, -0.09)
C11: at (-0.39, -2.93, -1.28)
O12: at (0.20, -1.74, -1.59)
H13: at (2.45, 2.05, 0.50)
H14: at (3.87, 1.19, -0.31)
H15: at (2.35, -0.29, -1.49)
H16: at (0.07, 0.96, -1.60)
H17: at (0.42, 1.04, 1.31)
H18: at (-1.74, 1.92, -0.48)
H19: at (-2.97, 2.37, 1.58)
H20: at (-1.23, -1.05, 1.27)
H21: at (-1.60, -3.62, 0.39)
H22: at (-0.26, -3.72, -1.99)

CC(=O)NCSCC1CC1:

2.19 eV higher:
C1: at (2.80, 1.75, -0.58)
C2: at (1.48, 1.48, -0.61)
O3: at (0.68, 1.84, 0.29)
N4: at (0.95, 0.86, -1.66)
C5: at (-0.51, 0.43, -1.84)
S6: at (-0.70, -1.33, -1.81)
C7: at (-0.48, -1.75, -0.04)
C8: at (-1.65, -1.47, 0.86)
C9: at (-1.78, -0.19, 1.42)
C10: at (-1.31, -1.29, 2.29)
H11: at (3.24, 1.32, 0.32)
H12: at (3.07, 2.71, -0.71)
H13: at (3.38, 1.15, -1.42)
H14: at (1.50, 0.41, -2.35)
H15: at (-0.92, 0.78, -2.74)
H16: at (-1.03, 0.95, -1.07)
H17: at (-0.23, -2.76, 0.07)
H18: at (0.35, -1.17, 0.27)
H19: at (-2.56, -1.89, 0.51)
H20: at (-2.87, 0.32, 1.68)
H21: at (-0.94, 0.64, 1.31)
H22: at (-0.34, -1.27, 2.68)
H23: at (-2.13, -1.68, 2.99)

Relaxed:
C1: at (2.89, 1.68, -0.62)
C2: at (1.40, 1.46, -0.61)
O3: at (0.70, 1.86, 0.31)
N4: at (0.90, 0.81, -1.69)
C5: at (-0.49, 0.45, -1.81)
S6: at (-0.77, -1.34, -1.79)
C7: at (-0.47, -1.70, -0.04)
C8: at (-1.64, -1.42, 0.85)
C9: at (-1.79, -0.08, 1.51)
C10: at (-1.40, -1.28, 2.33)
H11: at (3.30, 1.32, 0.32)
H12: at (3.08, 2.75, -0.67)
H13: at (3.39, 1.19, -1.45)
H14: at (1.54, 0.42, -2.36)
H15: at (-0.89, 0.80, -2.76)
H16: at (-1.03, 0.93, -1.00)
H17: at (-0.21, -2.76, -0.02)
H18: at (0.41, -1.14, 0.28)
H19: at (-2.56, -1.92, 0.56)
H20: at (-2.79, 0.31, 1.64)
H21: at (-1.03, 0.66, 1.33)
H22: at (-0.38, -1.33, 2.68)
H23: at (-2.13, -1.70, 3.01)

O=C(O)C(=O)c1ccc(Cl)cc1:

Relaxed:
O1: at (0.39, -2.97, -0.59)
C2: at (-0.58, -2.46, -1.09)
O3: at (-1.44, -3.13, -1.84)
C4: at (-0.98, -0.97, -0.96)
O5: at (-1.99, -0.65, -1.56)
C6: at (-0.20, -0.01, -0.15)
C7: at (-0.67, 1.31, -0.12)
C8: at (-0.01, 2.27, 0.62)
C9: at (1.14, 1.91, 1.32)
Cl10: at (1.97, 3.11, 2.24)
C11: at (1.62, 0.61, 1.30)
C12: at (0.95, -0.36, 0.56)
H13: at (-2.11, -2.48, -2.12)
H14: at (-1.56, 1.56, -0.67)
H15: at (-0.36, 3.29, 0.65)
H16: at (2.51, 0.36, 1.86)
H17: at (1.32, -1.37, 0.54)

2.60 eV higher:
O1: at (0.44, -2.87, -0.57)
C2: at (-0.49, -2.43, -1.04)
O3: at (-1.54, -3.22, -1.91)
C4: at (-0.92, -1.04, -0.90)
O5: at (-1.99, -0.76, -1.59)
C6: at (-0.19, -0.01, -0.07)
C7: at (-0.75, 1.30, -0.13)
C8: at (-0.06, 2.27, 0.61)
C9: at (1.13, 1.95, 1.38)
Cl10: at (1.91, 3.20, 2.22)
C11: at (1.52, 0.49, 1.34)
C12: at (0.92, -0.39, 0.53)
H13: at (-2.05, -2.45, -2.12)
H14: at (-1.53, 1.50, -0.71)
H15: at (-0.41, 3.34, 0.65)
H16: at (2.55, 0.43, 1.82)
H17: at (1.42, -1.36, 0.54)

O=C(O)CC1=CCCC1:

0.38 eV higher:
O1: at (1.00, 1.12, 2.11)
C2: at (1.71, 0.21, 1.76)
O3: at (2.87, -0.06, 2.35)
C4: at (1.38, -0.67, 0.59)
C5: at (0.09, -0.35, -0.13)
C6: at (-0.92, -1.17, -0.26)
C7: at (-2.03, -0.59, -1.11)
C8: at (-1.60, 0.89, -1.14)
C9: at (-0.08, 0.90, -0.87)
H10: at (2.96, 0.50, 3.13)
H11: at (1.45, -1.74, 0.94)
H12: at (2.30, -0.57, -0.11)
H13: at (-0.90, -2.19, 0.13)
H14: at (-2.96, -0.80, -0.70)
H15: at (-1.97, -1.02, -2.11)
H16: at (-2.09, 1.39, -0.34)
H17: at (-1.89, 1.38, -2.08)
H18: at (0.49, 0.98, -1.85)
H19: at (0.22, 1.80, -0.27)

Relaxed:
O1: at (0.95, 1.10, 2.16)
C2: at (1.68, 0.23, 1.76)
O3: at (2.86, -0.06, 2.34)
C4: at (1.43, -0.66, 0.57)
C5: at (0.15, -0.37, -0.14)
C6: at (-0.88, -1.21, -0.28)
C7: at (-1.98, -0.61, -1.12)
C8: at (-1.61, 0.88, -1.14)
C9: at (-0.10, 0.93, -0.87)
H10: at (2.94, 0.55, 3.09)
H11: at (1.45, -1.69, 0.93)
H12: at (2.29, -0.55, -0.10)
H13: at (-0.91, -2.21, 0.11)
H14: at (-2.97, -0.79, -0.70)
H15: at (-1.97, -1.05, -2.12)
H16: at (-2.13, 1.39, -0.33)
H17: at (-1.89, 1.37, -2.08)
H18: at (0.49, 0.95, -1.80)
H19: at (0.20, 1.80, -0.28)

Fc1cccc(CC(F)(F)F)c1:

Relaxed:
F1: at (-0.66, 1.53, 3.05)
C2: at (-0.63, 0.63, 2.05)
C3: at (-0.94, -0.69, 2.33)
C4: at (-0.92, -1.60, 1.29)
C5: at (-0.59, -1.20, 0.00)
C6: at (-0.28, 0.14, -0.26)
C7: at (0.11, 0.58, -1.65)
C8: at (1.58, 0.38, -1.93)
F9: at (2.35, 1.07, -1.08)
F10: at (1.88, 0.79, -3.17)
F11: at (1.94, -0.90, -1.85)
C12: at (-0.30, 1.06, 0.78)
H13: at (-1.20, -0.98, 3.34)
H14: at (-1.16, -2.64, 1.48)
H15: at (-0.57, -1.92, -0.81)
H16: at (-0.44, 0.01, -2.40)
H17: at (-0.10, 1.63, -1.80)
H18: at (-0.06, 2.10, 0.62)

0.95 eV higher:
F1: at (-0.57, 1.53, 3.02)
C2: at (-0.67, 0.64, 2.08)
C3: at (-0.89, -0.70, 2.33)
C4: at (-0.93, -1.62, 1.30)
C5: at (-0.57, -1.19, 0.02)
C6: at (-0.25, 0.07, -0.30)
C7: at (0.12, 0.55, -1.71)
C8: at (1.51, 0.38, -1.95)
F9: at (2.34, 1.06, -1.10)
F10: at (1.90, 0.81, -3.22)
F11: at (1.99, -0.92, -1.86)
C12: at (-0.33, 1.12, 0.82)
H13: at (-1.23, -0.92, 3.36)
H14: at (-1.22, -2.60, 1.52)
H15: at (-0.55, -1.93, -0.76)
H16: at (-0.48, 0.01, -2.44)
H17: at (-0.13, 1.64, -1.83)
H18: at (-0.10, 2.15, 0.63)

FC(F)(F)OCSCCCl:

Relaxed:
F1: at (0.48, 3.11, 1.40)
C2: at (1.07, 1.95, 1.11)
F3: at (2.29, 2.19, 0.68)
F4: at (1.16, 1.27, 2.27)
O5: at (0.42, 1.25, 0.17)
C6: at (-0.94, 0.91, 0.51)
S7: at (-1.72, 0.05, -0.84)
C8: at (-0.92, -1.57, -0.69)
C9: at (0.44, -1.61, -1.35)
Cl10: at (1.11, -3.26, -1.23)
H11: at (-0.94, 0.30, 1.41)
H12: at (-1.51, 1.83, 0.67)
H13: at (-1.60, -2.28, -1.18)
H14: at (-0.86, -1.85, 0.36)
H15: at (0.37, -1.36, -2.41)
H16: at (1.14, -0.94, -0.87)

3.53 eV higher:
F1: at (0.55, 3.22, 1.51)
C2: at (1.00, 1.99, 0.96)
F3: at (2.13, 2.20, 0.72)
F4: at (1.20, 1.28, 2.30)
O5: at (0.35, 1.31, 0.12)
C6: at (-1.00, 1.03, 0.54)
S7: at (-1.71, 0.10, -0.84)
C8: at (-0.85, -1.68, -0.64)
C9: at (0.38, -1.66, -1.26)
Cl10: at (1.19, -3.19, -1.27)
H11: at (-1.08, 0.33, 1.43)
H12: at (-1.54, 1.95, 0.54)
H13: at (-1.57, -2.32, -1.32)
H14: at (-0.72, -1.82, 0.26)
H15: at (0.36, -1.27, -2.26)
H16: at (1.17, -0.91, -0.96)

CC(C)(C)[C@H]1C(=O)NC(=O)[C@H]1C1CCC1:

Relaxed:
C1: at (2.27, -0.40, 1.13)
C2: at (1.54, 0.84, 0.62)
C3: at (1.74, 0.98, -0.90)
C4: at (2.18, 2.06, 1.29)
C5: at (0.07, 0.76, 1.05)
C6: at (-0.85, 1.88, 0.56)
O7: at (-0.58, 3.00, 0.20)
N8: at (-2.14, 1.39, 0.67)
C9: at (-2.21, 0.04, 0.94)
O10: at (-3.23, -0.57, 1.14)
C11: at (-0.79, -0.51, 0.84)
C12: at (-0.67, -1.25, -0.50)
C13: at (-1.27, -0.69, -1.81)
C14: at (-1.59, -2.14, -2.22)
C15: at (-1.51, -2.53, -0.72)
H16: at (1.90, -1.32, 0.68)
H17: at (3.34, -0.33, 0.91)
H18: at (2.17, -0.49, 2.21)
H19: at (1.20, 1.85, -1.27)
H20: at (2.80, 1.12, -1.11)
H21: at (1.40, 0.10, -1.44)
H22: at (1.70, 2.98, 0.96)
H23: at (2.08, 1.99, 2.38)
H24: at (3.24, 2.11, 1.05)
H25: at (0.08, 0.92, 2.14)
H26: at (-2.96, 1.97, 0.54)
H27: at (-0.63, -1.23, 1.64)
H28: at (0.38, -1.49, -0.67)
H29: at (-0.63, -0.09, -2.46)
H30: at (-2.19, -0.14, -1.62)
H31: at (-2.53, -2.33, -2.73)
H32: at (-0.77, -2.58, -2.78)
H33: at (-2.48, -2.44, -0.24)
H34: at (-1.05, -3.48, -0.45)

7.52 eV higher:
C1: at (2.25, -0.33, 1.09)
C2: at (1.59, 0.89, 0.70)
C3: at (1.79, 0.99, -0.86)
C4: at (2.12, 2.11, 1.28)
C5: at (0.08, 0.69, 1.09)
C6: at (-0.97, 1.84, 0.65)
O7: at (-0.50, 3.09, 0.32)
N8: at (-2.23, 1.36, 0.78)
C9: at (-2.22, 0.01, 1.03)
O10: at (-3.23, -0.47, 1.10)
C11: at (-0.71, -0.46, 0.97)
C12: at (-0.65, -1.25, -0.38)
C13: at (-1.23, -0.73, -1.87)
C14: at (-1.68, -2.04, -2.15)
C15: at (-1.35, -2.57, -0.73)
H16: at (1.98, -1.27, 0.68)
H17: at (3.31, -0.31, 1.05)
H18: at (2.20, -0.44, 2.27)
H19: at (1.30, 1.80, -1.22)
H20: at (2.65, 1.16, -1.12)
H21: at (1.46, 0.10, -1.33)
H22: at (1.68, 2.93, 0.86)
H23: at (2.02, 2.07, 2.42)
H24: at (3.23, 2.16, 1.10)
H25: at (0.16, 0.90, 2.03)
H26: at (-3.09, 2.08, 0.58)
H27: at (-0.59, -1.20, 1.76)
H28: at (0.40, -1.45, -0.74)
H29: at (-0.72, -0.07, -2.45)
H30: at (-2.29, -0.08, -1.51)
H31: at (-2.57, -2.35, -2.78)
H32: at (-0.68, -2.55, -2.79)
H33: at (-2.42, -2.52, -0.20)
H34: at (-1.11, -3.45, -0.52)